Conformers (computed, isolated molecules, atoms numbered as in the SMILES, hydrogens last, machine-learned potential, ±0.4 kJ/mol):

CN(C)c1cccc2cc(C(F)(F)F)[nH]c12

conformer: shape, energy above the lowest (kJ/mol)
- 1: C1-N2-C4-C5 111°; C9-C10-C11-F12 11°, 0.0
- 2: C1-N2-C4-C5 -63°; C9-C10-C11-F12 -180°, 9.1
- 3: C1-N2-C4-C5 -74°; C9-C10-C11-F12 -130°, 18.3

C=C[C@H]1[C@H]2CCCC[C@H]2O[C@H]1CC

- 1: C1-C2-C3-C4 114°; O10-C11-C12-C13 -160°; C3 on C4 equatorial; O10 on C9 axial, 0.0
- 2: C1-C2-C3-C4 122°; O10-C11-C12-C13 49°; C3 on C4 equatorial; O10 on C9 axial, 4.2
- 3: C1-C2-C3-C4 120°; O10-C11-C12-C13 -178°, 8.2
- 4: C1-C2-C3-C4 31°; O10-C11-C12-C13 -55°; C3 on C4 equatorial; O10 on C9 axial, 8.7
- 5: C1-C2-C3-C4 115°; O10-C11-C12-C13 -177°, 13.1

C=C[C@H]1[C@H]2CCCC[C@H]2O[C@@H]1CC

- 1: C1-C2-C3-C4 122°; O10-C11-C12-C13 -57°; C3 on C4 equatorial; O10 on C9 axial, 0.0
- 2: C1-C2-C3-C4 114°; O10-C11-C12-C13 175°; C3 on C4 equatorial; O10 on C9 axial, 0.9
- 3: C1-C2-C3-C4 -123°; O10-C11-C12-C13 63°; C3 on C4 equatorial; O10 on C9 axial, 2.1
- 4: C1-C2-C3-C4 -116°; O10-C11-C12-C13 176°; C3 on C4 equatorial; O10 on C9 axial, 5.8
- 5: C1-C2-C3-C4 34°; O10-C11-C12-C13 -57°; C3 on C4 equatorial; O10 on C9 axial, 10.3